# Reaction enthalpies from bond strengths (computed, isolated molecules, 298.15 K, bond dissociation enthalpies in kJ/mol, ±2 kJ/mol)

CC(=O)OC1CCCC(C2CC2)O1 + N -> CN + O=COC1CCCC(C2CC2)O1
Broken: C-C in CC(=O)OC1CCCC(C2CC2)O1 390.4, N-H in N 448.6
Formed: C-N in CN 352.4, C-H in O=COC1CCCC(C2CC2)O1 407.0
ΔH = 839.0 - 759.4 = 79.6 kJ/mol